Calculated vibrations of CC(C)(C)[C@@H]1SC[C@H]2[C@@H](O)[C@H](C(=O)Nc3ccn[nH]3)C[C@@H]21, C15H23N3O2S (gas phase, harmonic):

Harmonic vibrations (cm^-1): 13, 28, 41, 67, 85, 89, 105, 126, 157, 175, 216, 224, 231, 238, 261, 290, 297, 314, 316, 321, 342, 358, 368, 388, 390, 414, 448, 464, 522, 548, 557, 602, 634, 671, 698, 708, 717, 728, 735, 764, 776, 789, 822, 840, 888, 888, 905, 933, 940, 947, 954, 961, 964, 1013, 1028, 1043, 1047, 1051, 1055, 1066, 1092, 1111, 1119, 1128, 1152, 1164, 1193, 1202, 1216, 1231, 1239, 1249, 1252, 1258, 1273, 1287, 1303, 1307, 1315, 1343, 1354, 1369, 1372, 1384, 1398, 1400, 1402, 1407, 1418, 1431, 1439, 1485, 1495, 1496, 1500, 1507, 1511, 1513, 1518, 1528, 1562, 1653, 1743, 2990, 3026, 3028, 3031, 3034, 3049, 3052, 3059, 3064, 3078, 3098, 3102, 3105, 3114, 3117, 3118, 3133, 3140, 3254, 3272, 3612, 3647, 3826
Zero-point energy: 985.9 kJ/mol
Entropy at 298.15 K (vibrations below 60 cm^-1 counted as 60): 612.6 J/(mol K)
Rotational constants (GHz): 0.686, 0.127, 0.113